Calculated positions (Å), relaxed molecules. Atoms in no particular order

atom x y z
H1 -3.275 -1.603 -4.026
H2 2.286 0.192 2.700
H3 -0.706 0.906 2.356
C4 1.709 -0.331 1.937
C5 -1.615 -0.846 -1.370
C6 0.043 1.522 1.858
H7 2.619 2.105 1.133
H8 -3.499 -2.953 -2.915
H9 -1.694 0.522 0.275
H10 -2.020 -2.832 -3.867
H11 0.989 -0.981 2.434
H12 0.603 2.057 2.626
C13 -2.142 -1.484 -2.253
C14 -2.766 -2.258 -3.320
H15 2.736 0.997 -0.237
C16 0.291 -0.093 -0.059
C17 0.996 0.674 1.025
C18 2.043 1.580 0.369
H19 1.567 2.319 -0.273
C20 -1.023 -0.083 -0.321
H21 -0.472 2.261 1.243
H22 2.394 -0.958 1.364
H23 0.932 -0.714 -0.680

Bonds of each atom but hydrogen, with their lengths:
C4: H2 1.090, H11 1.090, C17 1.533, H22 1.091
C5: C13 1.210, C20 1.426
C6: H3 1.090, H12 1.091, C17 1.524, H21 1.091
C13: C5 1.210, C14 1.458
C14: H1 1.089, H8 1.088, H10 1.089, C13 1.458
C16: C17 1.503, C20 1.340, H23 1.087
C17: C4 1.533, C6 1.524, C16 1.503, C18 1.532
C18: H7 1.091, H15 1.090, C17 1.532, H19 1.089
C20: C5 1.426, H9 1.082, C16 1.340

Double bond: C16=C20
Triple bond: C5#C13

C20=C16 E: C5 and C17 on opposite sides

SMILES: CC#C/C=C/C(C)(C)C

Atoms in the order of the SMILES: C14, C13, C5, C20, C16, C17, C6, C4, C18

atom x y z
C1 -3.206 0.097 0.511
H2 1.067 -3.130 -2.500
H3 -3.289 -0.591 -0.316
H4 -0.612 -0.883 -2.477
C5 2.559 1.592 -0.423
H6 0.412 0.889 2.705
H7 -2.929 2.301 0.743
C8 2.151 1.860 1.941
H9 -0.670 -3.196 -2.197
H10 -1.796 0.592 2.118
C11 -1.839 0.381 1.057
Cl12 4.340 3.090 0.948
C13 1.007 1.082 1.822
C14 -2.550 1.426 0.238
O15 0.116 -1.392 -2.846
H16 2.445 2.270 2.896
H17 0.543 -3.260 -0.084
C18 -0.663 -1.513 -0.013
H19 3.163 1.803 -1.293
C20 2.918 2.110 0.813
H21 -4.031 0.071 1.205
H22 -2.178 1.597 -0.761
C23 0.624 0.537 0.593
C24 1.415 0.809 -0.526
C25 0.468 -2.298 -0.600
C26 -0.619 -0.274 0.500
H27 1.138 0.404 -1.490
H28 1.415 -1.778 -0.475
C29 0.227 -2.580 -2.079
H30 -1.627 -2.015 -0.007

Bonds of each atom but hydrogen, with their lengths:
C1: H3 1.079, C11 1.499, C14 1.507, H21 1.078
C5: H19 1.080, C20 1.387, C24 1.390
C8: C13 1.389, H16 1.080, C20 1.387
C11: C1 1.499, H10 1.083, C14 1.506, C26 1.493
Cl12: C20 1.732
C13: H6 1.082, C8 1.389, C23 1.398
C14: C1 1.507, H7 1.079, C11 1.506, H22 1.080
O15: H4 0.962, C29 1.418
C18: C25 1.497, C26 1.342, H30 1.087
C20: C5 1.387, C8 1.387, Cl12 1.732
C23: C13 1.398, C24 1.397, C26 1.487
C24: C5 1.390, C23 1.397, H27 1.082
C25: H17 1.094, C18 1.497, H28 1.088, C29 1.525
C26: C11 1.493, C18 1.342, C23 1.487
C29: H2 1.089, H9 1.095, O15 1.418, C25 1.525

Double bond: C18=C26
Aromatic bonds: C5:C20, C5:C24, C8:C13, C8:C20, C13:C23, C23:C24

C18=C26 Z: C25 and C23 on the same side

SMILES: OCC/C=C(\c1ccc(Cl)cc1)C1CC1

Atoms in the order of the SMILES: O15, C29, C25, C18, C26, C23, C13, C8, C20, Cl12, C5, C24, C11, C14, C1

atom x y z
H1 -1.329 -2.390 -0.509
C2 0.872 0.077 -1.256
C3 -0.696 1.574 1.865
H4 -1.379 2.337 1.488
N5 0.502 2.258 2.343
C6 -1.056 -0.586 0.626
H7 1.619 0.332 -1.993
C8 -0.791 -1.458 -0.424
H9 0.254 2.970 3.017
H10 1.140 1.872 -0.108
C11 0.507 -2.065 -2.480
F12 -0.474 -2.945 -2.710
C13 0.173 -1.123 -1.365
C14 -0.370 0.620 0.744
H15 1.114 1.603 2.812
F16 1.614 -2.777 -2.217
H17 -1.804 -0.849 1.361
H18 -1.234 1.024 2.643
C19 0.600 0.942 -0.207
F20 0.736 -1.415 -3.628

Bonds of each atom but hydrogen, with their lengths:
C2: H7 1.080, C13 1.393, C19 1.387
C3: H4 1.091, N5 1.460, C14 1.508, H18 1.094
N5: C3 1.460, H9 1.011, H15 1.012
C6: C8 1.390, C14 1.392, H17 1.081
C8: H1 1.079, C6 1.390, C13 1.388
C11: F12 1.338, C13 1.497, F16 1.342, F20 1.339
F12: C11 1.338
C13: C2 1.393, C8 1.388, C11 1.497
C14: C3 1.508, C6 1.392, C19 1.396
F16: C11 1.342
C19: C2 1.387, H10 1.080, C14 1.396
F20: C11 1.339

Aromatic bonds: C2:C13, C2:C19, C6:C8, C6:C14, C8:C13, C14:C19

SMILES: NCc1ccc(C(F)(F)F)cc1

Atoms in the order of the SMILES: N5, C3, C14, C19, C2, C13, C11, F20, F16, F12, C8, C6